**Calculated conformers (gas phase, atoms numbered as in the SMILES, hydrogens last, machine-learned potential, ±0.1 kcal/mol)**

**Cl[C@@H]1CO[C@H]2[C@@H]3CCCC[C@H]3CCN[C@H]2C1**

| conformer | shape | energy above the lowest (kcal/mol) |
| --- | --- | --- |
| 1 | Cl1 on C2 axial; C6 on C5 axial; N14 on C15 equatorial; C5 on C6 equatorial; C12 on C11 equatorial | 0.00 |
| 2 | differs in other angles | 1.94 |
| 3 | differs in other angles | 2.52 |
| 4 | differs in other angles | 4.48 |
| 5 | differs in other angles | 6.76 |

**Cl[C@@H]1CO[C@@H]2C[C@@H](OC[C@H]3CNc4cnccc43)N[C@H]2C1**

| conformer | shape | energy above the lowest (kcal/mol) |
| --- | --- | --- |
| 1 | C6-C7-O8-C9 180°; C7-O8-C9-C10 -171°; O8-C9-C10-C11 69°; Cl1 on C2 axial; C6 on C5 equatorial; N19 on C20 equatorial | 0.00 |
| 2 | C6-C7-O8-C9 -180°; C7-O8-C9-C10 -173°; O8-C9-C10-C11 62°; Cl1 on C2 axial; C6 on C5 equatorial; N19 on C20 equatorial | 0.28 |
| 3 | C6-C7-O8-C9 61°; C7-O8-C9-C10 179°; O8-C9-C10-C11 67°; Cl1 on C2 axial; C6 on C5 equatorial; N19 on C20 equatorial | 0.69 |
| 4 | C6-C7-O8-C9 61°; C7-O8-C9-C10 178°; O8-C9-C10-C11 61°; Cl1 on C2 axial; C6 on C5 equatorial; N19 on C20 equatorial | 1.22 |

**Cl[C@@H]1COCC[C@@H]1CO[C@@H]1CC[C@H]2COCC[C@@H]2CCN1**

| conformer | shape | energy above the lowest (kcal/mol) |
| --- | --- | --- |
| 1 | C6-C7-C8-O9 70°; C7-C8-O9-C10 -165°; C8-O9-C10-C11 -164°; Cl1 on C2 axial; C8 on C7 equatorial; C12 on C13 equatorial; C19 on C18 equatorial | 0.00 |
| 2 | C6-C7-C8-O9 179°; C7-C8-O9-C10 176°; C8-O9-C10-C11 -166°; Cl1 on C2 axial; C8 on C7 equatorial; C12 on C13 equatorial; C19 on C18 equatorial | 0.50 |
| 3 | C6-C7-C8-O9 -60°; C7-C8-O9-C10 -173°; C8-O9-C10-C11 -163° | 1.21 |
| 4 | C6-C7-C8-O9 69°; C7-C8-O9-C10 -156°; C8-O9-C10-C11 -165°; Cl1 on C2 axial; C8 on C7 equatorial; C12 on C13 equatorial; C19 on C18 equatorial | 1.70 |
| 5 | C6-C7-C8-O9 -176°; C7-C8-O9-C10 -87°; C8-O9-C10-C11 -158°; Cl1 on C2 axial; C8 on C7 equatorial; C12 on C13 equatorial; C19 on C18 equatorial | 2.10 |